**Conformers of C=CCCNC(=O)CC#CC (calculated, isolated molecules, atoms numbered as in the SMILES, hydrogens last, machine-learned potential, ±0.4 kJ/mol)**

conformer,shape,ΔE (kJ/mol)
1,C1-C2-C3-C4 108°; C2-C3-C4-N5 -62°; C3-C4-N5-C6 -120°; C4-N5-C6-O7 -6°; N5-C6-C8-C9 -10°,0.00
2,C1-C2-C3-C4 106°; C2-C3-C4-N5 -64°; C3-C4-N5-C6 -109°; C4-N5-C6-O7 -8°; N5-C6-C8-C9 -11°,0.19
3,C1-C2-C3-C4 -107°; C2-C3-C4-N5 63°; C3-C4-N5-C6 118°; C4-N5-C6-O7 6°; N5-C6-C8-C9 9°,0.21
4,C1-C2-C3-C4 119°; C2-C3-C4-N5 -60°; C3-C4-N5-C6 96°; C4-N5-C6-O7 7°; N5-C6-C8-C9 5°,2.64
5,C1-C2-C3-C4 -9°; C2-C3-C4-N5 -65°; C3-C4-N5-C6 -147°; C4-N5-C6-O7 1°; N5-C6-C8-C9 0°,4.34